Computed positions (Å) and forces (eV/Å, ±0.009), a distorted molecule. Atoms in the order of the SMILES, hydrogens last

## SC=C=CCBr

Energy above the relaxed shape: 1.106 eV

atom  x (Å)   y (Å)   z (Å)   Fx (eV/Å)  Fy (eV/Å)  Fz (eV/Å)
S1    0.020   3.000   -0.838  0.200      -1.952     -1.973
C2    -0.344  1.797   0.417   0.256      7.932      1.073
C3    -0.446  0.598   0.286   -0.162     -10.142    -0.826
C4    -0.486  -0.763  0.169   -6.744     4.923      -0.802
C5    0.538   -1.635  0.342   3.435      -2.890     0.104
Br6   0.974   -2.434  -1.414  0.154      -0.202     -0.146
H7    0.117   1.987   -1.904  -0.111     1.828      1.684
H8    -0.553  2.330   1.349   0.129      -0.324     -0.070
H9    -1.560  -1.190  -0.097  2.349      0.809      0.510
H10   0.336   -2.490  0.959   -0.215     -0.297     0.200
H11   1.442   -1.174  0.658   0.710      0.314      0.245